# Geometry, computed (isolated molecules, Å, at the energy minimum)

27
C13H10F3N
H -3.810 2.253 0.427
F -3.568 2.151 -1.891
H 0.379 0.150 1.725
C 3.215 -2.390 0.583
C -2.022 1.322 -0.317
H 2.757 0.826 -0.385
C -2.871 1.784 0.677
H -0.029 -2.418 -0.404
H 1.706 -3.916 0.509
C -0.540 0.617 1.398
C -0.809 0.716 0.032
F -1.502 2.100 -2.482
C 1.939 -2.878 0.317
C 1.246 -0.693 -0.455
N -1.345 1.056 2.370
C -2.432 1.465 -1.758
H 0.649 1.081 -1.477
H -3.130 1.981 2.801
H 3.975 -3.046 0.981
C 2.526 -0.213 -0.187
F -2.628 0.270 -2.335
C -2.489 1.630 2.003
C 3.507 -1.055 0.329
C 0.963 -2.034 -0.198
H -0.364 -0.305 -1.790
C 0.180 0.217 -1.003
H 4.496 -0.669 0.530
SMILES: FC(F)(F)c1ccncc1Cc1ccccc1

11
C5H3BrFN
C -0.059 1.140 -0.580
Br 2.620 1.368 0.378
C -0.502 -1.339 0.453
H -2.078 0.913 -1.267
C -1.262 0.458 -0.723
C 0.731 -0.734 0.644
C 0.967 0.527 0.124
F 1.675 -1.375 1.331
H 0.077 2.123 -1.004
H -0.677 -2.324 0.865
N -1.492 -0.757 -0.221
SMILES: Fc1cnccc1Br

18
C8H8FN
H 0.555 1.484 -1.505
C 1.234 1.882 0.561
H 2.396 -0.003 0.474
C 0.708 1.005 -0.550
H -1.164 -2.398 2.053
F -1.366 0.251 -2.299
H -2.939 -1.653 -1.589
H 1.378 2.927 0.336
N -2.138 -2.127 0.264
C -0.254 -0.071 -0.242
H 2.907 1.244 -0.751
H 0.509 -0.628 1.696
C -1.260 -0.412 -1.134
H 0.877 1.672 1.558
C -2.169 -1.420 -0.865
C 2.140 0.885 -0.085
C -1.178 -1.817 1.141
C -0.236 -0.820 0.936
SMILES: Fc1cnccc1C1CC1

12
C5H4FNS
H -1.277 0.079 -2.747
C -0.417 0.461 -0.637
N 0.906 -0.663 1.584
C 0.557 0.625 1.550
C -0.050 -0.876 -0.587
H 0.813 1.211 2.422
H 0.873 -2.446 0.524
S -1.238 1.187 -2.001
F -0.325 -1.682 -1.626
C 0.599 -1.399 0.516
C -0.094 1.226 0.483
H -0.347 2.276 0.518
SMILES: Fc1cnccc1S

22
C12H8N2
N -2.844 0.551 1.529
C 1.839 -2.060 -2.009
H 2.286 -0.237 -3.051
C -0.290 1.558 1.047
C 0.928 0.095 -1.431
C -2.450 1.713 2.059
N 2.075 2.575 0.730
H -2.318 -1.030 0.331
H 2.472 -2.671 -2.636
C -1.971 -0.100 0.765
C 1.738 -0.693 -2.240
C 0.209 -0.478 -0.381
C 1.122 -2.639 -0.967
H -0.910 3.195 2.298
C -1.193 2.256 1.847
C -0.673 0.337 0.477
C 0.310 -1.854 -0.160
H 0.849 1.155 -1.626
C 1.026 2.102 0.858
H 1.201 -3.700 -0.779
H -0.234 -2.304 0.660
H -3.172 2.227 2.677
SMILES: N#Cc1ccncc1-c1ccccc1

12
C6H3BrN2
C -0.174 -0.534 -0.598
C -0.425 -1.436 -1.683
Br 1.794 0.722 -2.247
N 0.294 1.204 1.538
C 0.780 0.477 -0.690
H 1.714 2.107 0.345
C 0.977 1.318 0.402
N -0.648 -2.179 -2.542
H -1.160 0.166 2.557
H -1.638 -1.425 0.702
C -0.891 -0.654 0.593
C -0.621 0.234 1.623
SMILES: N#Cc1ccncc1Br